# Computed enthalpies of isomers (isolated molecules, 298.15 K, from a machine-learned potential, ±0.01 eV)

## C17H24N4O

isomer,relative enthalpy (eV)
O=C(NCc1ccnnc1)[C@@H]1C[C@@H]2NCCCC[C@@]23CC[C@@H]13,0.000
O=C(NCc1ccnnc1)[C@@H]1C[C@@H]2NCCCC[C@]23CC[C@H]13,0.040
O=C(NCc1ccnnc1)[C@@H]1C[C@H]2NCCCC[C@@]23CC[C@H]13,1.528

## C9H9Br

isomer,relative enthalpy (eV)
C/C(=C\Br)c1ccccc1,0.000
C/C(=C/Br)c1ccccc1,0.052

## C8H9NOS2

isomer,relative enthalpy (eV)
C[S@@](=O)/N=C/C=C/c1cccs1,0.000
C[S@@](=O)/N=C/C=C\c1cccs1,0.149
C[S@@](=O)/N=C\C=C\c1cccs1,0.191
C[S@@](=O)/N=C\C=C/c1cccs1,0.370

## C16H27N3O4S

isomer,relative enthalpy (eV)
CCO[C@@H]1CC[C@@H](CCN)[C@H](Sc2coc(N)c2)C[C@@H]([N+](=O)[O-])C1,0.000
CCO[C@@H]1CC[C@@H](CCN)[C@@H](Sc2coc(N)c2)C[C@H]([N+](=O)[O-])C1,0.073
CCO[C@@H]1CC[C@@H](CCN)[C@@H](Sc2coc(N)c2)C[C@@H]([N+](=O)[O-])C1,0.089
CCO[C@@H]1CC[C@@H](CCN)[C@H](Sc2coc(N)c2)C[C@H]([N+](=O)[O-])C1,0.134

## C7H12N2O2

isomer,relative enthalpy (eV)
C=C(C)/C=C/N(C)C[N+](=O)[O-],0.000
C=C(C)/C=C\N(C)C[N+](=O)[O-],0.255

## C2H8BrNSi

isomer,relative enthalpy (eV)
NCC[SiH2]Br,0.000
NC[SiH2]CBr,1.341
NC[C@@H]([SiH3])Br,1.472